Reaction enthalpies from bond strengths, computed (isolated molecules, 298.15 K, bond dissociation enthalpies in kJ/mol, ±2 kJ/mol)

BrC1C=CCC=C1 + ClCl (chlorine) → ClC1(Br)C=CCC=C1 + Cl (hydrogen chloride)
Broken: C-H in BrC1C=CCC=C1 324.8, Cl-Cl in ClCl (chlorine) 242.0
Formed: C-Cl in ClC1(Br)C=CCC=C1 248.8, H-Cl in Cl (hydrogen chloride) 431.1
ΔH = 566.8 - 679.9 = -113.1 kJ/mol

C#CC1C=CC(Br)C=C1 + Br (hydrogen bromide) → BrBr (bromine) + C#CC1C=CCC=C1
Broken: Br-C in C#CC1C=CC(Br)C=C1 201.7, Br-H in Br (hydrogen bromide) 364.7
Formed: Br-Br in BrBr (bromine) 192.5, C-H in C#CC1C=CCC=C1 320.2
ΔH = 566.4 - 512.7 = 53.7 kJ/mol